# Computed hydrolysis of the C(=O)-O bond with O by substituent (isolated molecules, 298.15 K, machine-learned potential, ±0.7 kcal/mol)

substituent,molecule,product,reaction enthalpy (kcal/mol)
carbamoyl,CN(C)COC(=O)C(O)C(N)=O,CN(C)CO + NC(=O)C(O)C(=O)O,1.2
dimethylamino,CN(C)COC(=O)C(O)N(C)C,CN(C)C(O)C(=O)O + CN(C)CO,1.2
acetamido,CC(=O)NC(O)C(=O)OCN(C)C,CC(=O)NC(O)C(=O)O + CN(C)CO,2.3
acetyl,CC(=O)C(O)C(=O)OCN(C)C,CC(=O)C(O)C(=O)O + CN(C)CO,2.6
formyl,CN(C)COC(=O)C(O)C=O,CN(C)CO + O=CC(O)C(=O)O,3.4
aminomethyl,CN(C)COC(=O)C(O)CN,CN(C)CO + NCC(O)C(=O)O,3.5
amino,CN(C)COC(=O)C(N)O,CN(C)CO + NC(O)C(=O)O,4.4
carboxy,CN(C)COC(=O)C(O)C(=O)O,CN(C)CO + O=C(O)C(O)C(=O)O,4.4
H,CN(C)COC(=O)CO,CN(C)CO + O=C(O)CO,4.7
vinyl,C=CC(O)C(=O)OCN(C)C,C=CC(O)C(=O)O + CN(C)CO,5.1
ethyl,CCC(O)C(=O)OCN(C)C,CCC(O)C(=O)O + CN(C)CO,5.2
methoxy,COC(O)C(=O)OCN(C)C,CN(C)CO + COC(O)C(=O)O,5.2
hydroxymethyl,CN(C)COC(=O)C(O)CO,CN(C)CO + O=C(O)C(O)CO,5.3
methyl,CC(O)C(=O)OCN(C)C,CC(O)C(=O)O + CN(C)CO,5.3
isopropyl,CC(C)C(O)C(=O)OCN(C)C,CC(C)C(O)C(=O)O + CN(C)CO,5.4
hydroxy,CN(C)COC(=O)C(O)O,CN(C)CO + O=C(O)C(O)O,5.4
tert-butyl,CN(C)COC(=O)C(O)C(C)(C)C,CC(C)(C)C(O)C(=O)O + CN(C)CO,5.6
mercapto,CN(C)COC(=O)C(O)S,CN(C)CO + O=C(O)C(O)S,5.6
ethynyl,C#CC(O)C(=O)OCN(C)C,C#CC(O)C(=O)O + CN(C)CO,5.6
benzyl,CN(C)COC(=O)C(O)Cc1ccccc1,CN(C)CO + O=C(O)C(O)Cc1ccccc1,5.8
fluoro,CN(C)COC(=O)C(O)F,CN(C)CO + O=C(O)C(O)F,5.8
cyclopropyl,CN(C)COC(=O)C(O)C1CC1,CN(C)CO + O=C(O)C(O)C1CC1,5.8
chloro,CN(C)COC(=O)C(O)Cl,CN(C)CO + O=C(O)C(O)Cl,5.9
bromo,CN(C)COC(=O)C(O)Br,CN(C)CO + O=C(O)C(O)Br,6.1
trifluoromethyl,CN(C)COC(=O)C(O)C(F)(F)F,CN(C)CO + O=C(O)C(O)C(F)(F)F,6.3
methylthio,CSC(O)C(=O)OCN(C)C,CN(C)CO + CSC(O)C(=O)O,6.5
cyano,CN(C)COC(=O)C(O)C#N,CN(C)CO + N#CC(O)C(=O)O,6.6
phenyl,CN(C)COC(=O)C(O)c1ccccc1,CN(C)CO + O=C(O)C(O)c1ccccc1,6.9
nitro,CN(C)COC(=O)C(O)[N+](=O)[O-],CN(C)CO + O=C(O)C(O)[N+](=O)[O-],7.0
methylsulfonyl,CN(C)COC(=O)C(O)S(C)(=O)=O,CN(C)CO + CS(=O)(=O)C(O)C(=O)O,7.3